**Computed proton affinities of CC(C)C1=CC1P(C)C (isolated molecules, 298.15 K, ±2 kJ/mol)**

ion formed: atom, proton affinity (kJ/mol)
CC(C)C1=CC1[PH+](C)C: P, 989